Enthalpies of isomers, calculated (gas phase, 298.15 K, from a machine-learned potential, ±0.9 kJ/mol)

C5H7F2NO3:

isomer: relative enthalpy (kJ/mol)
- CC(=O)O/C(CC(F)F)=N\O: 0
- CC(=O)O/C(CC(F)F)=N/O: 6

C9H18N2O:

- CN(C)[C@H]1CO[C@@H]2CCCN[C@@H]21: 0
- CN(C)[C@H]1CO[C@H]2CCCN[C@H]12: 7
- CN(C)[C@H]1CO[C@H]2CCCN[C@@H]12: 12
- CN(C)[C@H]1CO[C@@H]2CCCN[C@H]21: 19

C7H9NO4:

- O=C(O)CC(=O)O/N=C/C1CC1: 0
- O=C(O)CC(=O)O/N=C\C1CC1: 1

C6H7NOS:

- C#CC/C=N/C(=O)CS: 0
- C#CC/C=N\C(=O)CS: 3

C8H12F3NO:

- FC(F)(F)O[C@]12CCC[C@H]1NCC2: 0
- FC(F)(F)O[C@]12CCC[C@@H]1NCC2: 36

C5H9F3O3S:

- C[S@](=O)[C@@H](O)[C@H](O)CC(F)(F)F: 0
- C[S@](=O)[C@@H](O)[C@@H](O)CC(F)(F)F: 4
- C[S@](=O)[C@H](O)[C@@H](O)CC(F)(F)F: 5
- C[S@](=O)[C@H](O)[C@H](O)CC(F)(F)F: 16